Enthalpies of isomers of C11H13NO (calculated, isolated molecules, 298.15 K, from a machine-learned potential, ±2 kJ/mol)

isomer,enthalpy above the lowest of these (kJ/mol)
NC(=O)/C=C/CCc1ccccc1,0.0
NC(=O)C/C=C/Cc1ccccc1,2.9
CC(=O)NC/C=C/c1ccccc1,14.0
CC(=O)C/C=C/c1ccc(N)cc1,43.9
CC(=O)CC/C=C/c1ccncc1,69.0
Cc1ccc([C@@H](C=O)/C=C\N)cc1,69.4
N/C=C\[C@@H](C=O)Cc1ccccc1,76.3
C/C=C/[C@@H](C=O)c1ccc(N)cc1,79.3
OCC/N=C/C=C/c1ccccc1,111.6
C=C(C)[C@@H](O)/C=C/c1ccncc1,133.4
OC/C=C/C=N/Cc1ccccc1,137.7
CO/N=C/C=C/Cc1ccccc1,244.4